## Heats of reaction (calculated, gas phase, 298.15 K, ±0.5 kcal/mol)

{"reaction": "NCCC=NCO + ClCl → NCC(Cl)C=NCO + Cl", "type": "chlorination of a saturated carbon", "reaction_enthalpy_kcal_per_mol": -28.9}
{"reaction": "NCCC=NCO + [H][H] → NCCCNCO", "type": "hydrogenation of the C=N bond", "reaction_enthalpy_kcal_per_mol": -21.9}
{"reaction": "NCCC=NCO → NCCC=NC=O + [H][H]", "type": "loss of hydrogen from the alcohol", "reaction_enthalpy_kcal_per_mol": 13.6}
{"reaction": "NCCC=NCO + C → CC=NCO + CCN", "type": "exchange of groups with methane", "reaction_enthalpy_kcal_per_mol": 3.6}